Enthalpies of isomers, calculated (gas phase, 298.15 K, from a machine-learned potential, ±0.8 kJ/mol)

C6H10N2S:

isomer: enthalpy above the lowest of these (kJ/mol)
CS/C=C/N(C)CC#N: 0.0
CS/C=C\N(C)CC#N: 6.0

C7H9NO3:

C=C/C=N/OC(=O)C[C@@H]1CO1: 0.0
C=C/C=N\OC(=O)C[C@@H]1CO1: 3.1